Geometry, calculated (gas phase, Å, at the energy minimum)

CC(C)[C@H]1CC[C@H](N)[C@H](CN)C1, C10H22N2

34
CC(C)[C@H]1CC[C@H](N)[C@H](CN)C1
H 1.3521 -2.4352 -0.2669
H -0.3597 -0.4114 -1.8454
H 1.4903 3.8389 0.9729
H -0.1339 1.5620 1.8565
C 0.2932 -0.0239 -1.0646
H -0.4895 -3.9754 -1.0173
H -1.6995 1.4515 0.3097
C 0.0727 1.4854 -0.9353
H 2.0465 1.8098 -0.2342
C 0.3208 -2.2940 0.0776
H -0.8468 -2.8696 1.8059
C 0.8533 1.3266 1.4538
H -2.3591 0.3772 -1.7237
H 0.9980 3.9637 -0.5695
H -0.9399 -0.6493 0.5864
H -0.4475 -2.4953 -1.9630
H -1.6593 -2.6994 -0.6953
N 0.8259 3.4757 0.3011
C 1.0225 -0.1828 1.3123
C 0.0974 -0.7834 0.2505
H 0.3233 1.9416 -1.8991
H -1.4719 2.9256 -0.6042
C 0.1477 -3.0515 1.3919
C -0.6185 -2.8944 -0.9657
H 0.2468 -4.1244 1.2281
H 0.8826 -2.7629 2.1401
C -1.3868 1.8430 -0.6636
N -2.2387 1.3811 -1.7628
H 0.8515 -0.6512 2.2808
H -3.1633 1.7790 -1.6698
H 2.0580 -0.4074 1.0306
H 1.3182 -0.2022 -1.4094
H 1.5831 1.7137 2.1700
C 1.0305 2.0388 0.1216

Rotational constants (GHz): 1.311, 0.625, 0.476

CC(C)[C@H]1CC[C@@H](N)[C@H](CN)C1, C10H22N2

34
CC(C)[C@H]1CC[C@@H](N)[C@H](CN)C1
H 2.3004 2.3304 -1.7305
C -2.5370 -1.4819 -1.5548
H 1.4849 0.2338 -2.6152
H 2.4746 0.6352 2.0120
C -0.3975 -1.4053 -0.2059
H 1.2951 -1.3558 1.1028
C -2.6438 -0.9686 0.8789
C 1.5154 1.1583 1.9750
C 0.7544 0.6850 0.7383
H -2.5652 -2.5656 -1.4185
C 0.3725 -0.7821 0.9599
H -0.1548 1.2905 0.6394
H 0.9479 0.8442 2.8596
C 0.4820 -1.2841 -1.4531
H -0.0541 0.7516 -1.9610
H -2.0616 -1.2757 -2.5119
H 0.0008 -1.7314 -2.3220
H -1.7243 0.2493 -0.6104
H -3.6649 -0.6295 0.7045
H 0.9232 3.1135 1.9096
H -3.5658 -1.1271 -1.6146
H 2.2315 2.8692 2.8403
H 2.5061 0.3057 -0.4028
N 1.7922 2.5976 1.9710
H -0.1875 -0.8736 1.8911
C 1.5511 0.8356 -0.5611
C 0.8409 0.1681 -1.7342
C -1.8081 -0.8180 -0.3897
H -0.5347 -2.4705 0.0154
H -2.2435 -0.3916 1.7107
N 1.7400 2.2452 -0.8923
H 2.2178 2.7179 -0.1349
H -2.6877 -2.0163 1.1851
H 1.3999 -1.8541 -1.2810

Rotational constants (GHz): 1.400, 0.603, 0.499

CC(C)[C@H]1CC[C@H](O)[C@@H](Br)C1, C9H17BrO

28
CC(C)[C@H]1CC[C@H](O)[C@@H](Br)C1
H -1.7339 2.1374 -2.7728
H 1.5281 0.1320 2.8779
H -0.0600 -1.0747 -1.6530
C 0.0862 0.5844 -0.2491
C 1.4404 0.0271 1.7968
C -2.4499 0.9315 -0.4045
H -2.5484 0.9094 0.6799
H 2.1466 -1.2900 -0.5320
H -0.8801 -1.3489 -0.1221
H -0.6786 0.3839 1.7578
H -2.6681 -0.0666 -0.7860
H 0.4957 -1.8959 1.9414
H -3.2157 1.6027 -0.7925
C -1.0684 1.4020 -0.8490
H -0.0088 1.7728 -2.7100
H -1.1920 0.4666 -2.8070
H 2.5474 -2.9761 1.7065
H 0.2890 1.8263 1.5038
H 2.3526 0.4382 1.3571
C -0.9927 1.4465 -2.3716
O 2.5598 -2.0480 1.9599
C 0.0102 -0.9099 -0.5784
C 1.3798 -1.4541 1.4640
Br 1.1307 -3.5377 -0.4580
H 1.0079 0.9732 -0.7007
H -0.9312 2.4247 -0.4822
C 0.2187 0.7643 1.2619
C 1.2346 -1.6213 -0.0379

Rotational constants (GHz): 1.155, 0.453, 0.356

CC(C)[C@H]1CC[C@@H](O)[C@H](Br)C1, C9H17BrO

28
CC(C)[C@H]1CC[C@@H](O)[C@H](Br)C1
C -1.8376 -0.3034 -0.0701
C -0.8836 -0.7889 1.0049
H 3.1584 -0.5161 -1.4224
H -1.5569 -0.6499 -1.0625
H -2.3933 1.5126 0.8926
H -3.6425 1.2534 -1.0481
O -2.7808 1.6729 -1.1343
C 0.5126 -0.1782 0.8083
H 0.6591 -0.4229 -1.3342
H 0.3997 -2.7196 -0.4837
H -0.0286 1.6319 1.8219
H -0.2254 1.6107 -1.2335
H 1.1238 -0.4811 1.6659
H 1.8664 -2.5508 0.4825
H 3.2112 -0.2432 0.3185
C 2.6216 -0.0716 -0.5848
C 1.3649 -2.2189 -0.4293
Br -3.6134 -1.0949 0.2137
H 1.3266 1.8397 0.7396
H 2.5745 1.0019 -0.7573
C -0.5993 1.8437 -0.2344
C 0.3615 1.3466 0.8407
H -0.8534 -1.8762 1.0116
H -1.2729 -0.4770 1.9772
C -1.9722 1.2099 -0.0746
H -0.7158 2.9260 -0.1837
H 1.9585 -2.5585 -1.2774
C 1.2367 -0.6980 -0.4473

Rotational constants (GHz): 1.256, 0.466, 0.381

CC(C)[C@H]1CC[C@@H](O)[C@@H](Br)C1, C9H17BrO

28
CC(C)[C@H]1CC[C@@H](O)[C@@H](Br)C1
C 0.0941 1.3600 0.6231
C -0.3592 -0.6357 -0.8148
H 0.3632 -2.9431 0.7285
H 2.2422 -1.4414 -0.1405
H -0.0594 1.5900 -3.1189
C 0.8319 -0.9415 1.4334
O 0.0219 1.9537 -2.2318
H 0.1842 1.7209 1.6496
C -1.4493 0.1531 -1.5109
Br -1.6666 -0.4844 -3.3572
H 0.8924 -0.4551 2.4126
H 1.0601 -2.8925 2.3398
H -0.6218 -2.4180 2.0960
C -0.9952 2.1398 -0.1051
H 0.5743 -0.4964 -1.3611
H -2.0207 2.1599 -2.0010
H 2.9308 -1.4407 1.4759
H -1.1677 -0.2804 1.1310
H -1.9491 2.0314 0.4179
H -0.7576 3.2032 -0.1370
H -0.6076 -1.6960 -0.8408
H -2.4215 -0.0271 -1.0554
H 2.6000 0.0863 0.6658
H 1.0473 1.5476 0.1270
C -0.2019 -0.1387 0.6273
C -1.1718 1.6503 -1.5356
C 0.3780 -2.3796 1.6619
C 2.2290 -0.9256 0.8201

Rotational constants (GHz): 1.180, 0.461, 0.379

C[C@H]1C[C@@H](C#N)CC[C@H]1S, C8H13NS

23
C[C@H]1C[C@@H](C#N)CC[C@H]1S
H -1.7645 1.0032 0.8941
C 0.4362 1.9345 2.1680
H 1.4701 0.7973 -1.6484
C 1.5712 -0.0020 -0.9071
S 0.5881 -2.5090 -0.1645
C 1.6646 0.6218 0.4791
H 0.6855 -2.0231 1.0772
H 2.4860 -0.5463 -1.1359
N 0.4936 2.3656 3.2399
H 0.2962 -1.2653 -2.0849
H -3.0740 -0.4059 -0.7396
H 0.2446 2.1927 0.1235
C 0.3637 -0.9285 -1.0479
H -0.9804 0.6490 -1.4209
H 1.8495 -0.1471 1.2319
H -2.2117 -1.8232 -0.1291
H 2.5046 1.3140 0.5259
C -0.8540 0.4385 0.6912
H -0.7986 -0.3491 1.4473
C 0.3652 1.3598 0.8224
H -2.2222 -1.4767 -1.8554
C -2.1838 -1.0217 -0.8653
C -0.9299 -0.1784 -0.7016

Rotational constants (GHz): 1.762, 0.760, 0.662